Reaction thermochemistry (computed, gas phase, 298.15 K, ±3 kJ/mol)

reaction: type; heat of reaction (kJ/mol)
OCN1CCN(C(F)(F)F)CC1 + ClCl → OCN1CCN(C(F)(F)F)C(Cl)C1 + Cl: chlorination of a saturated carbon; -127
OCN1CCN(C2CC2)CC1 + ClCl → OC(Cl)N1CCN(C2CC2)CC1 + Cl: chlorination of a saturated carbon; -153